(AlAs)4 clusters (machine-learned potential, ±0.05 eV), calculated

| isomer | shape | neighbours per atom | relative energy (eV) |
| --- | --- | --- | --- |
| A | round | 3.0 | 0.0 |
| B | round | 3.0 | 0.5 |
| C | compact | 3.0 | 0.8 |
| D | round | 2.8 | 1.1 |
| E | compact | 3.0 | 1.1 |
| F | compact | 2.8 | 1.2 |

Isomer A (Å):
As -2.776 1.315 -1.081
Al 1.130 0.116 -0.529
Al -0.808 0.661 -2.401
As 0.031 0.521 1.633
As 1.034 2.193 -1.841
Al -1.500 -0.491 -0.003
As -0.150 -1.610 -1.727
Al -0.684 2.132 -0.081

Neighbours:
Al: 4 with 3 As
As: 4 with 3 Al

Isomer B (Å):
Al (0.17, 1.40, 0.28); Al (-1.95, 0.10, 1.35); Al (-1.41, -0.22, -1.37); As (-1.73, -2.14, 0.13); Al (0.43, -1.31, 0.94); As (1.04, -0.44, -1.28); As (0.17, 0.47, 2.56); As (-2.16, 1.85, -0.37)

Neighbours:
Al: 4 with 3 As
As: 4 with 3 Al

Isomer C (Å):
8
Al4As4
Al     -0.062      2.051      2.379
Al      2.025      2.092     -0.131
As     -2.018      1.134      1.270
Al     -0.841     -0.204     -0.426
As      0.591      1.182     -1.867
As      2.319      2.092      2.236
As      0.848      4.008      1.045
Al     -0.665      2.496     -0.237

Neighbours:
Al: 3 with 3 As, 1 with 2 As
As: 2 with 3 Al, 1 with 2 Al and 1 As, 1 with 3 Al and 1 As

(LiNC)2 clusters (±0.5 kcal/mol)

| isomer | shape | neighbours per atom | relative energy (kcal/mol) |
| --- | --- | --- | --- |
| A | flat | 2.0 | 0 |
| B | flat | 2.0 | 2 |
| C | flat | 2.0 | 3 |
| D | straight | 1.7 | 27 |

Isomer A (Å):
Li (0.60, -1.31, 0.99); N (2.46, -0.74, -1.39); C (-0.21, 0.77, 0.09); N (-0.63, 0.18, 1.01); C (2.03, -1.33, -0.47); Li (1.23, 0.75, -1.37)

Neighbours:
C: 2 with 1 Li and 1 N
Li: 2 with 1 C and 1 N
N: 2 with 1 C and 1 Li

Isomer B (Å):
atom,x,y,z
N,-2.004,0.552,-2.058
Li,0.199,0.509,-1.445
N,-1.267,0.364,1.222
C,-0.333,0.403,0.517
C,-1.239,0.590,-2.947
Li,-2.553,0.449,-0.234

Neighbours:
C: 1 with 1 Li and 1 N, 1 with 1 N
Li: 1 with 1 C and 1 N, 1 with 2 N
N: 1 with 1 C and 2 Li, 1 with 1 C and 1 Li

Isomer C (Å):
6
C2Li2N2
N      -0.796      1.307      0.487
N      -1.480     -1.584      0.754
C      -1.418      1.823     -0.365
Li     -0.179     -0.083      1.626
Li     -2.098     -0.187     -0.377
C      -0.841     -2.097      1.595

Neighbours:
C: 2 with 1 N
Li: 2 with 2 N
N: 2 with 1 C and 2 Li

(MgF2)5 clusters (from a machine-learned potential, ±0.5 kcal/mol)

isomer: A, B, C, D, E, F, G
shape: compact, long, long, long, compact, compact, compact
neighbours per atom: 2.8, 2.8, 2.7, 2.8, 2.7, 2.9, 2.8
relative energy (kcal/mol): 0, 3, 6, 7, 9, 10, 11

Isomer A (Å):
Mg 1.465 -1.115 -1.284
F 0.124 -0.532 -2.420
Mg -0.699 -2.464 0.139
F -0.004 1.673 -0.847
Mg 1.569 1.764 0.253
F -1.038 -1.918 1.922
F 2.492 0.233 -0.588
F 0.905 -2.888 -0.776
F 2.543 3.226 0.438
F -1.889 -1.644 -1.009
F -2.024 0.543 0.565
F 0.205 -0.727 0.166
F 0.699 1.125 1.908
Mg -1.138 0.188 -1.129
Mg -0.717 -0.025 1.748

Neighbours:
F: 8 with 2 Mg, 1 with 1 Mg, 1 with 4 Mg
Mg: 4 with 4 F, 1 with 5 F

Isomer B (Å):
15
Mg5F10
F      -0.243      0.130     -2.453
F       1.587     -1.793     -0.676
Mg     -1.265      1.712     -2.249
Mg     -1.953      0.884      0.445
F      -1.118     -0.871      0.229
F      -2.792      1.284     -1.129
F      -1.218      3.173     -3.215
F       1.197     -0.108      1.135
Mg      0.510     -0.274     -0.794
Mg      2.191     -1.933      1.113
F      -0.363      1.540     -0.386
F      -1.626      0.521      2.262
F       3.824     -2.152      1.709
Mg     -0.334     -0.826      2.022
F       0.649     -2.354      2.218

Neighbours:
F: 5 with 2 Mg, 3 with 3 Mg, 2 with 1 Mg
Mg: 4 with 4 F, 1 with 5 F

Isomer C (Å):
F (2.97, 1.14, -3.42); F (-1.13, 1.71, -0.14); Mg (-1.54, 0.71, -1.79); Mg (-2.79, 1.16, 0.71); F (-0.61, -0.70, -1.00); F (-3.29, 0.81, -1.07); F (-1.79, -0.31, 1.39); F (1.52, 0.80, -0.51); Mg (1.61, 1.08, -2.33); Mg (0.06, 0.24, 0.56); F (-0.18, 1.32, -2.88); F (-2.69, 1.82, 2.42); F (-1.75, -0.18, 4.75); Mg (-1.43, 0.56, 3.20); F (0.26, 0.76, 2.35)

Neighbours:
F: 6 with 2 Mg, 2 with 1 Mg, 2 with 3 Mg
Mg: 3 with 4 F, 1 with 3 F, 1 with 5 F

(NaF)8 clusters (±0.5 kcal/mol)

| isomer | shape | neighbours per atom | relative energy (kcal/mol) |
| --- | --- | --- | --- |
| A | long | 3.5 | 0 |
| B | compact | 3.2 | 7 |
| C | compact | 3.5 | 9 |
| D | compact | 3.0 | 13 |
| E | compact | 3.4 | 13 |
| F | compact | 3.5 | 19 |
| G | long | 3.2 | 20 |

Isomer A (Å):
16
Na8F8
Na      0.083      0.083      0.187
F      -0.012     -0.013      2.331
Na      0.021      0.014      4.495
F       0.049      0.042      6.658
F       0.035      2.221      0.155
Na      0.016      2.252      2.319
F      -0.004      2.279      4.485
Na      0.099      2.179      6.628
F       2.221      0.039      0.152
Na      2.253      0.014      2.316
F       2.285     -0.013      4.481
Na      2.187      0.085      6.624
Na      2.172      2.176      0.179
F       2.280      2.278      2.324
Na      2.261      2.252      4.490
F       2.236      2.223      6.655

Neighbours:
F: 4 with 4 Na, 4 with 3 Na
Na: 4 with 3 F, 4 with 4 F

Isomer B (Å):
F (-1.10, -0.64, 2.83); Na (-0.88, 1.48, 2.91); Na (1.02, -0.76, 2.76); F (1.25, 1.35, 2.90); Na (-1.17, -0.59, 0.66); F (-0.99, 1.74, 0.77); F (1.06, -0.79, 0.60); F (-2.06, -0.38, -1.28); Na (-1.16, -0.30, -3.19); Na (-1.86, 1.77, -1.17); Na (1.25, 1.54, 0.73); F (2.05, 1.53, -1.25); Na (1.85, -0.61, -1.37); F (-1.03, 1.87, -3.12); F (0.95, -0.50, -3.29); Na (1.08, 1.67, -3.13)

Neighbours:
F: 6 with 3 Na, 2 with 4 Na
Na: 6 with 3 F, 2 with 4 F

Isomer C (Å):
16
Na8F8
F      -1.221     -1.611      2.669
F       2.002      2.130      0.623
F       1.652      1.429      3.600
Na     -2.174      0.025     -1.718
Na      0.162     -0.036      3.093
F      -0.944      1.487      1.688
Na      0.769      2.758      2.207
F       1.508     -0.789      1.416
Na      0.033     -2.277      1.083
Na     -2.150      2.343      0.064
F      -0.982     -1.147     -0.398
Na      2.877      0.748      1.966
F      -3.477      0.705     -0.145
Na      0.516      0.688     -0.157
Na     -2.307     -0.387      1.291
F      -0.907      1.708     -1.509

Neighbours:
F: 5 with 3 Na, 2 with 4 Na, 1 with 5 Na
Na: 5 with 3 F, 2 with 4 F, 1 with 5 F